Geometry (computed, isolated molecules, Å, at the energy minimum):

**CCCNC(=O)CC(C)(C)C, C9H19NO**

30
CCCNC(=O)CC(C)(C)C C9H19NO
H 0.12 -1.75 2.87
C -1.19 0.88 -1.26
H 0.52 -0.46 -1.23
H -2.56 2.53 -1.60
H 3.63 -1.75 0.39
C 3.00 -1.14 1.02
H 1.23 -2.35 0.75
H 2.19 -2.79 2.15
H -3.17 0.09 -1.62
C 1.83 -1.94 1.57
C -1.54 2.24 -1.87
H -2.41 1.12 0.51
O -1.40 -1.30 0.97
H -1.94 -1.15 -1.39
H -1.48 2.20 -2.95
H 1.47 -0.69 3.30
H 0.95 1.26 -1.20
H 0.72 0.88 1.73
C 0.91 -1.12 2.47
C -0.85 -0.22 1.02
H 3.62 -0.75 1.83
H -0.83 1.89 0.61
H -0.86 3.02 -1.51
C -1.35 1.00 0.27
C -2.14 -0.18 -1.83
H -2.01 -0.24 -2.91
C 0.25 0.53 -1.61
H 0.38 0.52 -2.69
H 2.65 -0.30 0.43
N 0.27 -0.02 1.77

Rotational constants (GHz): 1.801, 0.611, 0.552

**CS(=O)(=O)[C@H]1CC[C@H](CCO)C1, C8H16O3S**

28
CS(=O)(=O)[C@H]1CC[C@H](CCO)C1 C8H16O3S
C 2.77 2.57 -0.06
C -0.13 -0.75 -1.67
H 3.52 2.83 0.68
H -0.53 -2.16 2.27
H 0.25 -1.40 0.32
H 3.20 1.93 -0.82
S 1.52 1.68 0.83
C 0.87 0.40 -1.54
H 0.31 -1.64 -2.12
H -1.60 -2.85 -0.54
O 2.09 0.46 1.31
H -2.65 -1.44 -0.65
H -2.51 -1.13 1.81
H -0.80 0.56 1.35
H -0.07 2.25 -0.76
C 0.30 1.28 -0.41
C -2.24 -2.09 1.35
H 1.84 -0.00 -1.25
O 0.92 2.59 1.76
O -1.27 -2.76 2.13
H 2.33 3.46 -0.49
H 1.00 0.96 -2.47
H -1.78 0.82 -0.08
C -0.81 0.46 0.27
C -1.81 -1.88 -0.09
H -3.13 -2.72 1.38
H -0.99 -0.45 -2.28
C -0.60 -0.97 -0.23

Rotational constants (GHz): 1.432, 0.489, 0.422

**CS(=O)(=O)[C@H]1CC[C@@H](CCO)C1, C8H16O3S**

28
CS(=O)(=O)[C@H]1CC[C@@H](CCO)C1 C8H16O3S
H -0.15 1.15 -1.10
C 1.02 -0.21 1.04
H -3.56 -0.11 -1.70
C -0.20 1.55 -0.09
C -2.57 0.53 0.07
H -3.12 1.47 0.02
H -2.02 0.66 -2.02
H -1.43 1.40 1.64
H 1.61 -0.45 1.93
H 2.00 1.48 0.01
H -3.16 -0.15 0.70
C -2.53 -0.03 -1.34
O 1.54 -2.67 0.34
H -0.41 2.61 -0.15
H -0.70 -0.69 2.28
O 0.95 -1.05 -1.45
O -1.97 -1.33 -1.44
C 3.33 -0.95 -0.41
H 3.44 0.04 -0.83
H 3.70 -1.70 -1.11
H 3.84 -1.05 0.54
H -1.02 -1.26 -1.55
C 1.12 1.26 0.62
C -0.49 -0.48 1.24
S 1.62 -1.34 -0.20
H 1.20 1.86 1.53
H -0.81 -1.36 0.67
C -1.23 0.79 0.75

Rotational constants (GHz): 1.345, 0.638, 0.538

**F[C@]1(Cl)OC[C@H]2SCCC[C@H]21, C7H10ClFOS**

21
F[C@]1(Cl)OC[C@H]2SCCC[C@H]21 C7H10ClFOS
H -0.54 0.50 1.84
H -1.17 0.04 -1.11
C -1.04 0.71 -0.25
S 2.16 0.66 0.07
Cl -2.86 -1.48 0.91
H 1.40 -0.88 1.63
H 1.76 2.31 -1.53
C 1.16 1.46 -1.21
C -0.45 -0.07 0.92
C 0.76 -1.77 -0.21
H 1.50 -2.55 -0.04
H -0.04 2.58 0.17
H 1.04 0.79 -2.06
O -0.54 -2.27 0.15
H -2.04 1.04 0.02
C -0.19 1.90 -0.67
C -1.10 -1.44 1.08
C 0.99 -0.55 0.68
H 0.75 -1.51 -1.27
F -0.83 -1.91 2.34
H -0.71 2.45 -1.45

Rotational constants (GHz): 1.603, 0.613, 0.516

**F[C@]1(Cl)OC[C@H]2SCCC[C@@H]21, C7H10ClFOS**

21
F[C@]1(Cl)OC[C@H]2SCCC[C@@H]21 C7H10ClFOS
C -1.34 -1.87 -0.25
H 1.05 0.26 -1.08
Cl 2.93 1.85 0.25
H 0.29 -3.02 0.52
C -0.69 2.16 -0.73
H -1.78 -2.71 -0.78
S -1.73 -0.41 -1.25
O 0.49 2.67 -0.08
H 1.91 -1.15 0.79
C -0.83 0.74 -0.21
H -1.29 0.75 0.78
C 1.18 1.64 0.51
H -1.52 2.81 -0.47
H 0.44 -0.84 1.70
H -0.54 2.17 -1.81
C 0.64 0.35 -0.07
C 0.16 -2.09 -0.05
H 0.63 -2.24 -1.02
F 0.99 1.68 1.86
H -1.85 -1.77 0.71
C 0.85 -0.94 0.69

Rotational constants (GHz): 1.511, 0.610, 0.506

**F[C@]1(Cl)OC[C@@H]2SCCC[C@H]21, C7H10ClFOS**

21
F[C@]1(Cl)OC[C@@H]2SCCC[C@H]21 C7H10ClFOS
H 0.63 -0.49 -1.30
C 0.14 -1.42 1.82
Cl -1.83 2.21 -1.13
C -1.21 -0.76 -0.24
C 0.71 0.77 0.41
H -1.76 -1.16 -1.09
H -1.48 -2.53 0.96
H -1.91 -0.16 0.35
C -0.34 1.32 -1.60
C -0.07 0.11 -0.72
O 0.75 2.14 -1.49
S 1.60 -0.44 1.39
H 0.52 -2.27 2.39
F -0.50 0.98 -2.90
H 2.47 1.26 -0.75
H -0.50 -0.83 2.48
C 1.57 1.75 -0.37
H 0.02 1.32 1.05
H -0.01 -2.54 -0.01
H 1.84 2.64 0.18
C -0.65 -1.91 0.60

Rotational constants (GHz): 1.427, 0.633, 0.533